Bond lengths and angles of O=C(N[C@@H]1CCCC[C@H]2CNCN[C@@H]2C1)c1nnccc1F (calculated, gas phase, atoms numbered as in the SMILES, hydrogens last):

bond: length (Å)
- O1=C2: 1.220
- C2-N3: 1.345
- N3-C4: 1.456
- C4-C5: 1.528
- C5-C6: 1.535
- C6-C7: 1.529
- C7-C8: 1.526
- C8-C9: 1.527
- C9-C10: 1.537
- C10-N11: 1.468
- N11-C12: 1.450
- C12-N13: 1.471
- N13-C14: 1.473
- C14-C15: 1.529
- C2-C16: 1.510
- C16:N17: 1.334
- N17:N18: 1.324
- N18:C19: 1.331
- C19:C20: 1.390
- C20:C21: 1.373
- C21-F22: 1.320
- C15-C4: 1.532
- C21:C16: 1.398
- C14-C9: 1.530

angle: value (degrees)
- O1-C2-N3: 124.8
- O1-C2-C16: 121.6
- N3-C2-C16: 113.6
- C2-N3-C4: 121.5
- N3-C4-C5: 107.8
- N3-C4-C15: 108.8
- C5-C4-C15: 117.8
- C4-C5-C6: 114.9
- C5-C6-C7: 114.9
- C6-C7-C8: 116.5
- C7-C8-C9: 118.6
- C8-C9-C10: 112.6
- C8-C9-C14: 117.5
- C10-C9-C14: 108.1